**Calculated reaction thermochemistry (gas phase, 298.15 K, from a machine-learned potential, ±0.7 kcal/mol)**

{"reaction": "NC(=O)c1cc(-c2ccccc2)nc(F)c1Cl + Cl ⇌ NC(=O)c1cc(F)nc(-c2ccccc2)c1 + ClCl", "delta_h_kcal_per_mol": 24.3, "gibbs_energy_of_reaction_kcal_per_mol": 23.6}
{"reaction": "NC(=O)c1cc(F)nc(-c2ccccc2[N+](=O)[O-])c1 + O ⇌ NC(=O)c1cc(F)nc(-c2ccccc2)c1 + O[N+](=O)[O-]", "delta_h_kcal_per_mol": 25.1, "gibbs_energy_of_reaction_kcal_per_mol": 23.4}
{"reaction": "NC(=O)c1cc(F)nc(-c2ccccc2Cl)c1 + Cl ⇌ NC(=O)c1cc(F)nc(-c2ccccc2)c1 + ClCl", "delta_h_kcal_per_mol": 27.2, "gibbs_energy_of_reaction_kcal_per_mol": 26.5}
{"reaction": "NC(=O)c1cc(F)nc(-c2ccc([N+](=O)[O-])cc2)c1 + O ⇌ NC(=O)c1cc(F)nc(-c2ccccc2)c1 + O[N+](=O)[O-]", "delta_h_kcal_per_mol": 30.0, "gibbs_energy_of_reaction_kcal_per_mol": 28.5}
{"reaction": "OCC(Cl)C1OC1B(O)O + Cl ⇌ OCCC1OC1B(O)O + ClCl", "delta_h_kcal_per_mol": 30.5, "gibbs_energy_of_reaction_kcal_per_mol": 29.6}
{"reaction": "CC1OC1B(O)O + CCO ⇌ OCCC1OC1B(O)O + C", "delta_h_kcal_per_mol": -2.3, "gibbs_energy_of_reaction_kcal_per_mol": -0.3}
{"reaction": "O=CCC1OC1B(O)O + [H][H] ⇌ OCCC1OC1B(O)O", "delta_h_kcal_per_mol": -18.0, "gibbs_energy_of_reaction_kcal_per_mol": -9.3}
{"reaction": "CCC1OC1B(O)O + CO ⇌ OCCC1OC1B(O)O + C", "delta_h_kcal_per_mol": -5.3, "gibbs_energy_of_reaction_kcal_per_mol": -3.3}
{"reaction": "O=CCOC(Cl)c1ccccc1 + Cl ⇌ O=CCOCc1ccccc1 + ClCl", "delta_h_kcal_per_mol": 32.6, "gibbs_energy_of_reaction_kcal_per_mol": 31.1}
{"reaction": "O=CC(Cl)OCc1ccccc1 + Cl ⇌ O=CCOCc1ccccc1 + ClCl", "delta_h_kcal_per_mol": 32.2, "gibbs_energy_of_reaction_kcal_per_mol": 31.0}
{"reaction": "COC(O)COCc1ccccc1 ⇌ O=CCOCc1ccccc1 + CO", "delta_h_kcal_per_mol": 14.3, "gibbs_energy_of_reaction_kcal_per_mol": 0.3}
{"reaction": "OCCOCc1ccccc1 ⇌ O=CCOCc1ccccc1 + [H][H]", "delta_h_kcal_per_mol": 20.6, "gibbs_energy_of_reaction_kcal_per_mol": 11.2}
{"reaction": "NC=CC1CC=CCC1C1CCC1 ⇌ NC=CC=CC1CCC1 + C=CC=C", "delta_h_kcal_per_mol": 34.6, "gibbs_energy_of_reaction_kcal_per_mol": 19.1}
{"reaction": "NC=CC(O)CC1CCC1 ⇌ NC=CC=CC1CCC1 + O", "delta_h_kcal_per_mol": 5.8, "gibbs_energy_of_reaction_kcal_per_mol": -5.5}
{"reaction": "NC=CC=CC1CCC1Cl + Cl ⇌ NC=CC=CC1CCC1 + ClCl", "delta_h_kcal_per_mol": 33.0, "gibbs_energy_of_reaction_kcal_per_mol": 32.4}
{"reaction": "NC=CC=CC1(Cl)CCC1 + Cl ⇌ NC=CC=CC1CCC1 + ClCl", "delta_h_kcal_per_mol": 32.5, "gibbs_energy_of_reaction_kcal_per_mol": 31.6}
{"reaction": "CCC + Cc1cnc(N)s1 ⇌ CC(C)c1cnc(N)s1 + C", "delta_h_kcal_per_mol": -4.4, "gibbs_energy_of_reaction_kcal_per_mol": -2.5}
{"reaction": "CC(C)c1sc(N)nc1Cl + Cl ⇌ CC(C)c1cnc(N)s1 + ClCl", "delta_h_kcal_per_mol": 28.9, "gibbs_energy_of_reaction_kcal_per_mol": 28.3}
{"reaction": "CC(C)(Cl)c1cnc(N)s1 + Cl ⇌ CC(C)c1cnc(N)s1 + ClCl", "delta_h_kcal_per_mol": 31.4, "gibbs_energy_of_reaction_kcal_per_mol": 30.3}
{"reaction": "CC(CCl)c1cnc(N)s1 + Cl ⇌ CC(C)c1cnc(N)s1 + ClCl", "delta_h_kcal_per_mol": 28.5, "gibbs_energy_of_reaction_kcal_per_mol": 28.1}
{"reaction": "O=C1OC(Cl)([N+](=O)[O-])CC1Cc1ccccc1 + Cl ⇌ O=C1OC([N+](=O)[O-])CC1Cc1ccccc1 + ClCl", "delta_h_kcal_per_mol": 24.1, "gibbs_energy_of_reaction_kcal_per_mol": 23.0}
{"reaction": "O=C1OC([N+](=O)[O-])C(Cl)C1Cc1ccccc1 + Cl ⇌ O=C1OC([N+](=O)[O-])CC1Cc1ccccc1 + ClCl", "delta_h_kcal_per_mol": 24.1, "gibbs_energy_of_reaction_kcal_per_mol": 23.2}
{"reaction": "O=C1OC([N+](=O)[O-])CC1Cc1ccc(Cl)cc1 + Cl ⇌ O=C1OC([N+](=O)[O-])CC1Cc1ccccc1 + ClCl", "delta_h_kcal_per_mol": 29.1, "gibbs_energy_of_reaction_kcal_per_mol": 28.4}
{"reaction": "O=C1OC([N+](=O)[O-])CC1Cc1ccc([N+](=O)[O-])cc1 + O ⇌ O=C1OC([N+](=O)[O-])CC1Cc1ccccc1 + O[N+](=O)[O-]", "delta_h_kcal_per_mol": 29.8, "gibbs_energy_of_reaction_kcal_per_mol": 28.1}
{"reaction": "COCC1=CCCC1Cc1ccccc1[N+](=O)[O-] + O ⇌ COCC1=CCCC1Cc1ccccc1 + O[N+](=O)[O-]", "delta_h_kcal_per_mol": 28.5, "gibbs_energy_of_reaction_kcal_per_mol": 25.8}
{"reaction": "COCC1(O)CCCC1Cc1ccccc1 ⇌ COCC1=CCCC1Cc1ccccc1 + O", "delta_h_kcal_per_mol": 11.1, "gibbs_energy_of_reaction_kcal_per_mol": -0.1}
{"reaction": "COCC1=CCCC1Cc1ccccc1Cl + Cl ⇌ COCC1=CCCC1Cc1ccccc1 + ClCl", "delta_h_kcal_per_mol": 30.0, "gibbs_energy_of_reaction_kcal_per_mol": 28.9}
{"reaction": "CC1=CCCC1Cc1ccccc1 + COC ⇌ COCC1=CCCC1Cc1ccccc1 + C", "delta_h_kcal_per_mol": -4.6, "gibbs_energy_of_reaction_kcal_per_mol": -3.2}
{"reaction": "CSN1CC(Cl)(NC(C)=O)CC1=O + Cl ⇌ CSN1CC(NC(C)=O)CC1=O + ClCl", "delta_h_kcal_per_mol": 29.7, "gibbs_energy_of_reaction_kcal_per_mol": 28.5}
{"reaction": "CC(=O)NC1CC(=O)N(SCCl)C1 + Cl ⇌ CSN1CC(NC(C)=O)CC1=O + ClCl", "delta_h_kcal_per_mol": 28.7, "gibbs_energy_of_reaction_kcal_per_mol": 27.2}
{"reaction": "CC(=O)O + CSN1CC(N)CC1=O ⇌ CSN1CC(NC(C)=O)CC1=O + O", "delta_h_kcal_per_mol": -5.4, "gibbs_energy_of_reaction_kcal_per_mol": -4.2}
{"reaction": "CC + CSN1CC(NC=O)CC1=O ⇌ CSN1CC(NC(C)=O)CC1=O + C", "delta_h_kcal_per_mol": -9.2, "gibbs_energy_of_reaction_kcal_per_mol": -9.0}
{"reaction": "CCC(CCl)OC#N ⇌ C=CC(CCl)OC#N + [H][H]", "delta_h_kcal_per_mol": 32.5, "gibbs_energy_of_reaction_kcal_per_mol": 23.5}
{"reaction": "C=CC(OC#N)C(Cl)Cl + Cl ⇌ C=CC(CCl)OC#N + ClCl", "delta_h_kcal_per_mol": 24.6, "gibbs_energy_of_reaction_kcal_per_mol": 23.7}
{"reaction": "CC(Cl)C(CCl)OC#N ⇌ C=CC(CCl)OC#N + Cl", "delta_h_kcal_per_mol": 16.4, "gibbs_energy_of_reaction_kcal_per_mol": 5.2}
{"reaction": "C=CC + N#COCCCl ⇌ C=CC(CCl)OC#N + C", "delta_h_kcal_per_mol": -5.4, "gibbs_energy_of_reaction_kcal_per_mol": -3.3}
{"reaction": "Nc1coc(F)n1 + 2 O ⇌ O=[N+]([O-])c1coc(F)n1 + 3 [H][H]", "delta_h_kcal_per_mol": 117.0, "gibbs_energy_of_reaction_kcal_per_mol": 113.8}
{"reaction": "O=[N+]([O-])c1nc(F)oc1[N+](=O)[O-] + O ⇌ O=[N+]([O-])c1coc(F)n1 + O[N+](=O)[O-]", "delta_h_kcal_per_mol": 11.8, "gibbs_energy_of_reaction_kcal_per_mol": 10.7}
{"reaction": "O=[N+]([O-])c1nc(F)oc1Cl + Cl ⇌ O=[N+]([O-])c1coc(F)n1 + ClCl", "delta_h_kcal_per_mol": 22.3, "gibbs_energy_of_reaction_kcal_per_mol": 21.7}
{"reaction": "COc1nnoc1NCCl + Cl ⇌ CNc1onnc1OC + ClCl", "delta_h_kcal_per_mol": 31.2, "gibbs_energy_of_reaction_kcal_per_mol": 29.9}
{"reaction": "CNc1onnc1OCCl + Cl ⇌ CNc1onnc1OC + ClCl", "delta_h_kcal_per_mol": 31.9, "gibbs_energy_of_reaction_kcal_per_mol": 30.9}
{"reaction": "CN(CCl)c1cc(CO)no1 + Cl ⇌ CN(C)c1cc(CO)no1 + ClCl", "delta_h_kcal_per_mol": 31.3, "gibbs_energy_of_reaction_kcal_per_mol": 30.6}
{"reaction": "CO + Cc1cc(N(C)C)on1 ⇌ CN(C)c1cc(CO)no1 + C", "delta_h_kcal_per_mol": -3.7, "gibbs_energy_of_reaction_kcal_per_mol": -1.8}
{"reaction": "CN(C)c1onc(CO)c1[N+](=O)[O-] + O ⇌ CN(C)c1cc(CO)no1 + O[N+](=O)[O-]", "delta_h_kcal_per_mol": 27.9, "gibbs_energy_of_reaction_kcal_per_mol": 25.4}
{"reaction": "CN(C)c1cc(C=O)no1 + [H][H] ⇌ CN(C)c1cc(CO)no1", "delta_h_kcal_per_mol": -17.0, "gibbs_energy_of_reaction_kcal_per_mol": -8.5}